Conformers of CCc1nc2c(s1)[C@@H]([C@@H](/C=C\C(F)(F)F)Cc1cn[nH]c1)CN2 (calculated, isolated molecules, atoms numbered as in the SMILES, hydrogens last, ±0.4 kJ/mol)

conformer,shape,ΔE (kJ/mol)
1,C1-C2-C3-N4 51°; C6-C8-C9-C10 -72°; C8-C9-C10-C11 -126°; C10-C11-C12-F13 67°; C8-C9-C16-C17 -78°,0.0
2,C1-C2-C3-N4 -78°; C6-C8-C9-C10 -70°; C8-C9-C10-C11 -103°; C10-C11-C12-F13 174°; C8-C9-C16-C17 179°,2.9
3,C1-C2-C3-N4 71°; C6-C8-C9-C10 177°; C8-C9-C10-C11 -118°; C10-C11-C12-F13 -84°; C8-C9-C16-C17 179°,6.5
4,C1-C2-C3-N4 94°; C6-C8-C9-C10 -71°; C8-C9-C10-C11 -142°; C10-C11-C12-F13 144°; C8-C9-C16-C17 -78°,7.6